**Proton affinities of CC(=O)ON1CCC(C)C1, computed (gas phase, 298.15 K, machine-learned potential, ±2 kJ/mol)**

ion formed: atom, proton affinity (kJ/mol)
CC(=O)O[NH+]1CCC(C)C1: N, 943.2
CC(=O)[OH+]N1CCC(C)C1: O, 776.3